Calculated enthalpies of isomers (gas phase, 298.15 K):

**C7H11NO2 (±0.2 kcal/mol)**

isomer,ΔH relative to the lowest isomer listed (kcal/mol)
O=C(O)[C@H]1CN[C@@H]2C[C@@H]2C1,0.0
O=C(O)[C@H]1CN[C@H]2C[C@H]2C1,0.0
O=C(O)[C@H]1CN[C@@H]2C[C@H]2C1,29.7
O=C(O)[C@H]1CN[C@H]2C[C@@H]2C1,31.0

**C16H23NO2S2 (±0.3 kcal/mol)**

isomer,ΔH relative to the lowest isomer listed (kcal/mol)
O=S(=O)(N[C@H]1CCC[C@H]2CSCCC[C@@H]21)c1ccccc1,0.0
O=S(=O)(N[C@H]1CCC[C@H]2CSCCC[C@H]21)c1ccccc1,0.7
O=S(=O)(N[C@H]1CCC[C@@H]2CSCCC[C@H]21)c1ccccc1,1.6
O=S(=O)(N[C@H]1CCC[C@@H]2CSCCC[C@@H]21)c1ccccc1,1.6

**C12H9N3OS (±0.7 kcal/mol)**

isomer,ΔH relative to the lowest isomer listed (kcal/mol)
N#Cc1ccc(NC(=O)Nc2cccs2)cc1,0.0
C[S@](=O)c1nccc(-c2ccc(C#N)cc2)n1,32.1
N#Cc1ncc(O[C@H]2CCc3ccsc32)cn1,35.3

**C7H12N4O (±0.2 kcal/mol)**

isomer,ΔH relative to the lowest isomer listed (kcal/mol)
CC(C)(C)/C(=N/O)n1cnnc1,0.0
CC(C)(C)/C(=N\O)n1cnnc1,3.4

**C9H10OS (±0.5 kcal/mol)**

isomer,ΔH relative to the lowest isomer listed (kcal/mol)
O=C(S)CCc1ccccc1,0.0
CSc1ccccc1C(C)=O,8.7
CS[C@H](C=O)c1ccccc1,12.8
CC(=S)OCc1ccccc1,13.1
COc1ccc(/C=C/S)cc1,26.4
C=C[C@H](C=O)Cc1cccs1,30.4
CSc1cccc([C@H]2CO2)c1,33.7
C#CCc1ccc(COC)s1,64.6

**C13H17N3O2 (±0.3 kcal/mol)**

isomer,ΔH relative to the lowest isomer listed (kcal/mol)
O=C(Cc1cnncn1)[C@H]1CCC[C@@H]2COC[C@@H]21,0.0
O=C(Cc1cnncn1)[C@H]1CCC[C@H]2COC[C@H]21,0.6
O=C(Cc1cnncn1)[C@H]1CCC[C@H]2COC[C@@H]21,1.2
O=C(Cc1cnncn1)[C@H]1CCC[C@@H]2COC[C@H]21,3.4